## Reaction thermochemistry, calculated (gas phase, 298.15 K, machine-learned potential, ±0.03 eV)

reaction: type | ΔH (eV) | Gibbs energy of reaction (eV)
- C#CCN=C + ethylbenzene (CCc1ccccc1) → C#CCN=CCc1ccccc1 + methane (C): reverse of the exchange of groups with methane | -0.372 | -0.264
- C(CC1CC1)NCC1CC1 → C(CC1CC1)=NCC1CC1 + hydrogen ([H][H]): reverse of the hydrogenation of the C=N bond | 0.854 | 0.456
- ClC(Cc1ccccc1)N=CCC1CC1 + hydrogen chloride (Cl) → C(CC1CC1)=NCCc1ccccc1 + chlorine (ClCl): reverse of the chlorination of a saturated carbon | 1.436 | 1.404